Conformers (computed, isolated molecules, atoms numbered as in the SMILES, hydrogens last, ±0.1 kcal/mol):

O=S(=O)(Nc1ccc(Cl)nc1)[C@@H]1N[C@H]2CCN[C@@]23CC[C@H]3S1:

{"conformer": "1", "shape": "O1-S2-N4-C5 176°; S2-N4-C5-C6 62°; O1-S2-C12-N13 81°; S2 on C12 axial; C15 on C14 equatorial; N17 on C18 equatorial; C19 on C18 axial; C20 on C21 axial", "energy_above_the_lowest_kcal_per_mol": 0.00}
{"conformer": "2", "shape": "O1-S2-N4-C5 42°; S2-N4-C5-C6 138°; O1-S2-C12-N13 -18°", "energy_above_the_lowest_kcal_per_mol": 1.87}
{"conformer": "3", "shape": "O1-S2-N4-C5 -174°; S2-N4-C5-C6 128°; O1-S2-C12-N13 -162°", "energy_above_the_lowest_kcal_per_mol": 2.06}
{"conformer": "4", "shape": "O1-S2-N4-C5 -177°; S2-N4-C5-C6 -125°; O1-S2-C12-N13 -155°; S2 on C12 axial; C15 on C14 equatorial; N17 on C18 equatorial; C19 on C18 axial; C20 on C21 axial", "energy_above_the_lowest_kcal_per_mol": 2.21}
{"conformer": "5", "shape": "O1-S2-N4-C5 -54°; S2-N4-C5-C6 -119°; O1-S2-C12-N13 -53°; S2 on C12 axial; C15 on C14 equatorial; N17 on C18 equatorial; C19 on C18 axial; C20 on C21 axial", "energy_above_the_lowest_kcal_per_mol": 2.71}

O=S(=O)(Nc1ccc(Cl)nc1)[C@@H]1N[C@H]2CCN[C@]23CC[C@@H]3S1:

{"conformer": "1", "shape": "O1-S2-N4-C5 40°; S2-N4-C5-C6 -39°; O1-S2-C12-N13 -46°", "energy_above_the_lowest_kcal_per_mol": 0.00}
{"conformer": "2", "shape": "O1-S2-N4-C5 -174°; S2-N4-C5-C6 119°; O1-S2-C12-N13 50°", "energy_above_the_lowest_kcal_per_mol": 2.04}
{"conformer": "3", "shape": "O1-S2-N4-C5 -171°; S2-N4-C5-C6 120°; O1-S2-C12-N13 50°", "energy_above_the_lowest_kcal_per_mol": 2.19}
{"conformer": "4", "shape": "O1-S2-N4-C5 -178°; S2-N4-C5-C6 119°; O1-S2-C12-N13 180°", "energy_above_the_lowest_kcal_per_mol": 3.19}
{"conformer": "5", "shape": "O1-S2-N4-C5 -47°; S2-N4-C5-C6 -125°; O1-S2-C12-N13 175°", "energy_above_the_lowest_kcal_per_mol": 3.29}

O=S(=O)(Nc1ccc(F)c2nscc12)c1ccnnc1:

{"conformer": "1", "shape": "O1-S2-N4-C5 58°; S2-N4-C5-C6 103°; O1-S2-C15-C16 -24°", "energy_above_the_lowest_kcal_per_mol": 0.00}
{"conformer": "2", "shape": "O1-S2-N4-C5 173°; S2-N4-C5-C6 76°; O1-S2-C15-C16 162°", "energy_above_the_lowest_kcal_per_mol": 0.09}
{"conformer": "3", "shape": "O1-S2-N4-C5 -171°; S2-N4-C5-C6 104°; O1-S2-C15-C16 15°", "energy_above_the_lowest_kcal_per_mol": 0.35}
{"conformer": "4", "shape": "O1-S2-N4-C5 173°; S2-N4-C5-C6 75°; O1-S2-C15-C16 -13°", "energy_above_the_lowest_kcal_per_mol": 0.85}
{"conformer": "5", "shape": "O1-S2-N4-C5 164°; S2-N4-C5-C6 100°; O1-S2-C15-C16 -145°", "energy_above_the_lowest_kcal_per_mol": 2.09}

O=S(=O)(Nc1ccc(Oc2ccccc2)cc1)c1ncn[nH]1:

{"conformer": "1", "shape": "O1-S2-N4-C5 -170°; S2-N4-C5-C6 -77°; C7-C8-O9-C10 153°; C8-O9-C10-C11 133°; O1-S2-C18-N19 55°", "energy_above_the_lowest_kcal_per_mol": 0.00}
{"conformer": "2", "shape": "O1-S2-N4-C5 172°; S2-N4-C5-C6 76°; C7-C8-O9-C10 156°; C8-O9-C10-C11 129°; O1-S2-C18-N19 -56°", "energy_above_the_lowest_kcal_per_mol": 0.14}
{"conformer": "3", "shape": "O1-S2-N4-C5 173°; S2-N4-C5-C6 77°; C7-C8-O9-C10 20°; C8-O9-C10-C11 64°; O1-S2-C18-N19 -58°", "energy_above_the_lowest_kcal_per_mol": 0.17}
{"conformer": "4", "shape": "O1-S2-N4-C5 -172°; S2-N4-C5-C6 102°; C7-C8-O9-C10 170°; C8-O9-C10-C11 -76°; O1-S2-C18-N19 56°", "energy_above_the_lowest_kcal_per_mol": 0.17}
{"conformer": "5", "shape": "O1-S2-N4-C5 -171°; S2-N4-C5-C6 106°; C7-C8-O9-C10 154°; C8-O9-C10-C11 133°; O1-S2-C18-N19 56°", "energy_above_the_lowest_kcal_per_mol": 0.18}